# Calculated conformers of CC(=O)CC(=O)c1cccc(CN)c1 (isolated molecules, atoms numbered as in the SMILES, hydrogens last, from a machine-learned potential, ±0.4 kJ/mol)

conformer: shape | energy above the lowest (kJ/mol)
1: C1-C2-C4-C5 -75°; C2-C4-C5-O6 97°; C4-C5-C7-C8 -176°; C10-C11-C12-N13 -113°; C11-C12-N13-H25 55° | 0.00
2: C1-C2-C4-C5 75°; C2-C4-C5-O6 -95°; C4-C5-C7-C8 174°; C10-C11-C12-N13 44°; C11-C12-N13-H25 68° | 0.12
3: C1-C2-C4-C5 73°; C2-C4-C5-O6 -95°; C4-C5-C7-C8 170°; C10-C11-C12-N13 -42°; C11-C12-N13-H25 -67° | 0.51
4: C1-C2-C4-C5 74°; C2-C4-C5-O6 -93°; C4-C5-C7-C8 -12°; C10-C11-C12-N13 -86°; C11-C12-N13-H25 -59° | 1.90
5: C1-C2-C4-C5 75°; C2-C4-C5-O6 -93°; C4-C5-C7-C8 -11°; C10-C11-C12-N13 96°; C11-C12-N13-H25 59° | 1.99